Bond dissociation enthalpies, computed (gas phase, 298.15 K, some bonds left out, machine-learned potential, ±2 kJ/mol)

O=CCC(=O)Nc1cccc(C=O)c1

bond	radicals formed	bond dissociation enthalpy (kJ/mol)
C-C	[CH]=O (formyl radical) + [CH2]C(=O)Nc1cccc(C=O)c1	336.1
C-C	[CH2]C=O + O=[C]Nc1cccc(C=O)c1	339.8
C-N	O=[C]CC=O + [NH]c1cccc(C=O)c1	364.6
C-H	O=C[CH]C(=O)Nc1cccc(C=O)c1 + [H] (hydrogen atom)	375.2
C-H	O=[C]CC(=O)Nc1cccc(C=O)c1 + [H] (hydrogen atom)	379.5
C-H	O=[C]c1cccc(NC(=O)CC=O)c1 + [H] (hydrogen atom)	381.5
C-C	O=CCC(=O)Nc1c[c]ccc1 + [CH]=O (formyl radical)	414.8
N-H	O=CCC(=O)[N]c1cccc(C=O)c1 + [H] (hydrogen atom)	419.0
C-H	O=CCC(=O)Nc1c[c]cc(C=O)c1 + [H] (hydrogen atom)	472.6
C-N	[NH]C(=O)CC=O + O=Cc1c[c]ccc1	472.6
C-H	O=CCC(=O)Nc1[c]ccc(C=O)c1 + [H] (hydrogen atom)	473.9
C-H	O=CCC(=O)Nc1[c]c(C=O)ccc1 + [H] (hydrogen atom)	476.1
C-H	O=CCC(=O)Nc1cc[c]c(C=O)c1 + [H] (hydrogen atom)	477.3

COc1cc(SC2(N(C)C)CCCCN2)c(C(C)=O)cc1C=O

bond	radicals formed	bond dissociation enthalpy (kJ/mol)
C-S	COc1cc([S])c(C(C)=O)cc1C=O + CN(C)[C]1CCCCN1	241.8
C-O	[CH3] (methyl radical) + CC(=O)c1cc(C=O)c([O])cc1SC1(N(C)C)CCCCN1	276.9
C-N	COc1cc(S[C]2CCCCN2)c(C(C)=O)cc1C=O + C[N]C	297.7
C-N	C[N]C1(Sc2cc(OC)c(C=O)cc2C(C)=O)CCCCN1 + [CH3] (methyl radical)	330.6
C-C	COc1cc(SC2(N(C)C)CCCCN2)c([C]=O)cc1C=O + [CH3] (methyl radical)	348.2
C-S	COc1c[c]c(C(C)=O)cc1C=O + CN(C)C1([S])CCCCN1	354.3
C-H	COc1cc(SC2(N(C)C)CCCCN2)c(C(C)=O)cc1[C]=O + [H] (hydrogen atom)	382.8
C-H	COc1cc(SC2(N(C)C)CCC[CH]N2)c(C(C)=O)cc1C=O + [H] (hydrogen atom)	385.9
C-H	[CH2]N(C)C1(Sc2cc(OC)c(C=O)cc2C(C)=O)CCCCN1 + [H] (hydrogen atom)	392.6
C-H	[CH2]C(=O)c1cc(C=O)c(OC)cc1SC1(N(C)C)CCCCN1 + [H] (hydrogen atom)	396.5
C-C	COc1cc(SC2(N(C)C)CCCCN2)[c]cc1C=O + C[C]=O (acetyl radical)	403.8
N-H	COc1cc(SC2(N(C)C)CCCC[N]2)c(C(C)=O)cc1C=O + [H] (hydrogen atom)	406.7
C-H	[CH2]Oc1cc(SC2(N(C)C)CCCCN2)c(C(C)=O)cc1C=O + [H] (hydrogen atom)	408.7
C-H	COc1cc(SC2(N(C)C)C[CH]CCN2)c(C(C)=O)cc1C=O + [H] (hydrogen atom)	413.4
C-H	COc1cc(SC2(N(C)C)CC[CH]CN2)c(C(C)=O)cc1C=O + [H] (hydrogen atom)	414.8
C-C	COc1[c]cc(C(C)=O)c(SC2(N(C)C)CCCCN2)c1 + [CH]=O (formyl radical)	417.9
C-O	C[O] (methoxy radical) + CC(=O)c1cc(C=O)[c]cc1SC1(N(C)C)CCCCN1	426.8
C-H	COc1[c]c(SC2(N(C)C)CCCCN2)c(C(C)=O)cc1C=O + [H] (hydrogen atom)	469.6
C-H	COc1cc(SC2(N(C)C)CCCCN2)c(C(C)=O)[c]c1C=O + [H] (hydrogen atom)	477.1

C#CCCCC(C)C

bond	radicals formed	bond dissociation enthalpy (kJ/mol)
C-C	C#C[CH2] + [CH2]CC(C)C	328.0
C-C	C#CCC[CH2] + C[CH]C (isopropyl radical)	365.4
C-C	C#CCCC[CH]C + [CH3] (methyl radical)	368.1
C-H	C#C[CH]CCC(C)C + [H] (hydrogen atom)	371.3
C-C	C#CC[CH2] + [CH2]C(C)C	375.8
C-H	C#CCCC[C](C)C + [H] (hydrogen atom)	403.9
C-H	C#CCC[CH]C(C)C + [H] (hydrogen atom)	415.7
C-H	C#CC[CH]CC(C)C + [H] (hydrogen atom)	417.3
C-H	C#CCCCC([CH2])C + [H] (hydrogen atom)	425.8
C-C	[C]#C + [CH2]CCC(C)C	524.1
C-H	[C]#CCCCC(C)C + [H] (hydrogen atom)	556.9

Fc1ccn(C=Nc2nc(C=CN3CCCCCCC3)n[nH]2)n1

bond	radicals formed	bond dissociation enthalpy (kJ/mol)
N-H	Fc1ccn(C=NC2=NC(C=CN3CCCCCCC3)=N[N]2)n1 + [H] (hydrogen atom)	365.1
C-H	Fc1ccn(C=Nc2nc(C=CN3[CH]CCCCCC3)n[nH]2)n1 + [H] (hydrogen atom)	389.9
C-H	Fc1ccn(C=Nc2nc(C=CN3CCC[CH]CCC3)n[nH]2)n1 + [H] (hydrogen atom)	400.1
C-H	Fc1ccn(C=Nc2nc(C=CN3C[CH]CCCCC3)n[nH]2)n1 + [H] (hydrogen atom)	401.8
C-H	Fc1ccn(C=Nc2nc(C=CN3CC[CH]CCCC3)n[nH]2)n1 + [H] (hydrogen atom)	403.3
C-N	[CH]=Cc1n[nH]c(N=Cn2ccc(F)n2)n1 + C1CCC[N]CCC1	415.6
C-N	FC1=N[N]C=C1 + [CH]=Nc1nc(C=CN2CCCCCCC2)n[nH]1	434.6
C-H	Fc1ccn(C=Nc2nc(C=[C]N3CCCCCCC3)n[nH]2)n1 + [H] (hydrogen atom)	444.4
C-H	Fc1ccn([C]=Nc2nc(C=CN3CCCCCCC3)n[nH]2)n1 + [H] (hydrogen atom)	449.8
C-N	[N]=Cn1ccc(F)n1 + [c]1nc(C=CN2CCCCCCC2)n[nH]1	450.5
C-H	Fc1ccn(C=Nc2nc([C]=CN3CCCCCCC3)n[nH]2)n1 + [H] (hydrogen atom)	467.4
C-H	Fc1c[c]n(C=Nc2nc(C=CN3CCCCCCC3)n[nH]2)n1 + [H] (hydrogen atom)	506.7
C-H	Fc1[c]cn(C=Nc2nc(C=CN3CCCCCCC3)n[nH]2)n1 + [H] (hydrogen atom)	510.5
C-C	Fc1ccn(C=Nc2n[c]n[nH]2)n1 + [CH]=CN1CCCCCCC1	539.9
C-F	[F] (fluorine atom) + [c]1ccn(C=Nc2nc(C=CN3CCCCCCC3)n[nH]2)n1	541.1

CC(=O)[SiH2]CS(C)(=O)=O

bond	radicals formed	bond dissociation enthalpy (kJ/mol)
C-S	CC(=O)[SiH2]C[S](=O)=O + [CH3] (methyl radical)	303.9
C-S	[CH2][SiH2]C(C)=O + C[S](=O)=O	304.1
C-Si	C[C]=O (acetyl radical) + CS(=O)(=O)C[SiH2]	312.5
C-C	[CH3] (methyl radical) + CS(=O)(=O)C[SiH2][C]=O	328.8
Si-H	CC(=O)[SiH]CS(C)(=O)=O + [H] (hydrogen atom)	378.9
C-Si	CC(=O)[SiH2] + [CH2]S(C)(=O)=O	383.2
C-H	[CH2]C(=O)[SiH2]CS(C)(=O)=O + [H] (hydrogen atom)	399.5
C-H	CC(=O)[SiH2][CH]S(C)(=O)=O + [H] (hydrogen atom)	418.5
C-H	[CH2]S(=O)(=O)C[SiH2]C(C)=O + [H] (hydrogen atom)	438.1

COC1CC(NC(C)=O)CCC1=O

bond	radicals formed	bond dissociation enthalpy (kJ/mol)
C-O	C[O] (methoxy radical) + CC(=O)NC1C[CH]C(=O)CC1	322.8
C-O	[CH3] (methyl radical) + CC(=O)NC1CCC(=O)C([O])C1	335.0
C-H	CO[C]1CC(NC(C)=O)CCC1=O + [H] (hydrogen atom)	346.0
C-C	COC1CC(N[C]=O)CCC1=O + [CH3] (methyl radical)	369.8
C-H	COC1CC(NC(C)=O)C[CH]C1=O + [H] (hydrogen atom)	385.4
C-H	COC1C[C](NC(C)=O)CCC1=O + [H] (hydrogen atom)	398.3
C-N	COC1C[CH]CCC1=O + CC([NH])=O	401.9
C-N	COC1CC([NH])CCC1=O + C[C]=O (acetyl radical)	403.7
C-H	[CH2]OC1CC(NC(C)=O)CCC1=O + [H] (hydrogen atom)	404.2
C-H	[CH2]C(=O)NC1CCC(=O)C(OC)C1 + [H] (hydrogen atom)	411.9
C-H	COC1CC(NC(C)=O)[CH]CC1=O + [H] (hydrogen atom)	416.7
C-H	COC1[CH]C(NC(C)=O)CCC1=O + [H] (hydrogen atom)	420.3
N-H	COC1CC([N]C(C)=O)CCC1=O + [H] (hydrogen atom)	449.2